Reaction enthalpies from bond strengths (calculated, gas phase, 298.15 K, bond dissociation enthalpies in kJ/mol, ±2 kJ/mol):

C[Si](C)(C)C(Cl)CCC1CO1 + methane (C) → CCCC1CO1 + C[Si](C)(C)CCl
Broken: C-C in C[Si](C)(C)C(Cl)CCC1CO1 353.7, C-H in methane (C) 438.0
Formed: C-C in CCCC1CO1 375.6, C-H in C[Si](C)(C)CCl 395.5
ΔH = 791.7 - 771.1 = 20.6 kJ/mol

C[Si](C)(C)CCC(Cl)CCO + hydrogen ([H][H]) → C[Si](C)(C)CCCCl + ethanol (CCO)
Broken: C-C in C[Si](C)(C)CCC(Cl)CCO 372.3, H-H in hydrogen ([H][H]) 435.4
Formed: C-H in C[Si](C)(C)CCCCl 409.2, C-H in ethanol (CCO) 426.3
ΔH = 807.7 - 835.5 = -27.8 kJ/mol